## Reaction enthalpies from bond strengths, calculated (isolated molecules, 298.15 K, bond dissociation enthalpies in kJ/mol, machine-learned potential, ±2 kJ/mol)

COCC1CN=NN1 + C → COC + CC1CN=NN1
Broken: O-C in COCC1CN=NN1 363.9, C-H in C 438.0
Formed: O-C in COC 349.5, C-H in CC1CN=NN1 427.0
ΔH = 801.9 - 776.5 = 25.4 kJ/mol